Isomers (computed, isolated molecules, 298.15 K):

C14H18N2O5 (±1.3 kJ/mol)

isomer: ΔH relative to the lowest isomer listed (kJ/mol)
COC(=O)n1cccc1NC(=O)[C@@H]1CC[C@@H](C(=O)O)CC1: 0
COC(=O)n1cccc1NC(=O)[C@@H]1CC[C@H](C(=O)O)CC1: 22

C7H9BrO (±1.7 kJ/mol)

C=CC/C=C/[C@H](Br)C=O: 0
C#C[C@H](Br)CC[C@H]1CO1: 142

C12H17N3O3S2 (±1.3 kJ/mol)

CN[C@H]1c2csnc2C[C@H](C[C@@H](O)C#N)[C@@H]1S(C)(=O)=O: 0
CN[C@H]1c2csnc2C[C@H](C[C@H](O)C#N)[C@H]1S(C)(=O)=O: 9
CN[C@H]1c2csnc2C[C@@H](C[C@H](O)C#N)[C@H]1S(C)(=O)=O: 10
CN[C@H]1c2csnc2C[C@H](C[C@@H](O)C#N)[C@H]1S(C)(=O)=O: 11

C9H13N (±0.8 kJ/mol)

N#C[C@H]1CC[C@H](C2CC2)C1: 0
N#C[C@H]1CC[C@@H](C2CC2)C1: 0